Electron affinities of radicals, calculated (gas phase, 298.15 K, machine-learned potential, ±0.5 kcal/mol)

{"radical": "[O]Cc1ncccc1C(F)(F)F", "anion": "[O-]Cc1ncccc1C(F)(F)F", "electron_affinity_kcal_per_mol": 52.2}
{"radical": "[O]Cc1ncccc1-c1ccccc1", "anion": "[O-]Cc1ncccc1-c1ccccc1", "electron_affinity_kcal_per_mol": 53.6}
{"radical": "[O]Cc1ncccc1Cc1ccccc1", "anion": "[O-]Cc1ncccc1Cc1ccccc1", "electron_affinity_kcal_per_mol": 55.1}
{"radical": "[O]Cc1cccnc1Cl", "anion": "[O-]Cc1cccnc1Cl", "electron_affinity_kcal_per_mol": 57.8}
{"radical": "[O]Cc1cccnc1C(F)(F)F", "anion": "[O-]Cc1cccnc1C(F)(F)F", "electron_affinity_kcal_per_mol": 59.2}
{"radical": "[O]c1cccnc1O", "anion": "[O-]c1cccnc1O", "electron_affinity_kcal_per_mol": 60.6}
{"radical": "[O]c1cccnc1S", "anion": "[O-]c1cccnc1S", "electron_affinity_kcal_per_mol": 62.5}
{"radical": "[O]c1ncccc1O", "anion": "[O-]c1ncccc1O", "electron_affinity_kcal_per_mol": 62.9}
{"radical": "[O]c1ncccc1CO", "anion": "[O-]c1ncccc1CO", "electron_affinity_kcal_per_mol": 64.4}
{"radical": "[O]c1ncccc1-c1ccccc1", "anion": "[O-]c1ncccc1-c1ccccc1", "electron_affinity_kcal_per_mol": 65.6}
{"radical": "Oc1cccnc1[S]", "anion": "Oc1cccnc1[S-]", "electron_affinity_kcal_per_mol": 66.1}
{"radical": "OCc1ncccc1[S]", "anion": "OCc1ncccc1[S-]", "electron_affinity_kcal_per_mol": 66.3}
{"radical": "[O]c1cccnc1C(F)(F)F", "anion": "[O-]c1cccnc1C(F)(F)F", "electron_affinity_kcal_per_mol": 72.2}
{"radical": "[O]c1cccnc1[N+](=O)[O-]", "anion": "O=[N+]([O-])c1ncccc1[O-]", "electron_affinity_kcal_per_mol": 76.8}